Bond lengths and angles (calculated, isolated molecules, atoms numbered as in the SMILES, hydrogens last)

CN(C)[C@H]1[C@H]2CNCC[C@@H]2[C@H]2OCOC[C@H]21

bond	length (Å)
C1-N2	1.452
N2-C3	1.451
N2-C4	1.454
C4-C5	1.547
C5-C6	1.523
C6-N7	1.465
N7-C8	1.462
C8-C9	1.534
C9-C10	1.517
C10-C11	1.529
C11-O12	1.427
O12-C13	1.398
C13-O14	1.394
O14-C15	1.422
C15-C16	1.526
C16-C4	1.552
C10-C5	1.527
C16-C11	1.552

angle	value (degrees)
C1-N2-C3	110.6
C1-N2-C4	118.2
C3-N2-C4	112.9
N2-C4-C5	121.2
N2-C4-C16	115.0
C5-C4-C16	99.6
C4-C5-C6	123.1
C4-C5-C10	105.1
C6-C5-C10	110.0
C5-C6-N7	111.3
C6-N7-C8	113.1
N7-C8-C9	114.9
C8-C9-C10	107.9
C9-C10-C11	119.4

CN(C)[C@H]1[C@H]2CNCC[C@@H]2[C@@H]2OCOC[C@@H]21

bond	length (Å)
C1-N2	1.451
N2-C3	1.451
N2-C4	1.464
C4-C5	1.543
C5-C6	1.521
C6-N7	1.466
N7-C8	1.462
C8-C9	1.534
C9-C10	1.516
C10-C11	1.518
C11-O12	1.427
O12-C13	1.397
C13-O14	1.397
O14-C15	1.420
C15-C16	1.520
C16-C4	1.561
C10-C5	1.528
C16-C11	1.541

angle	value (degrees)
C1-N2-C3	109.3
C1-N2-C4	116.1
C3-N2-C4	111.8
N2-C4-C5	114.6
N2-C4-C16	115.8
C5-C4-C16	104.1
C4-C5-C6	121.5
C4-C5-C10	105.4
C6-C5-C10	111.5
C5-C6-N7	110.9
C6-N7-C8	112.7
N7-C8-C9	114.9
C8-C9-C10	108.1
C9-C10-C11	119.7

CN(C)[C@H]1[C@@H]2CNCC[C@H]2[C@H]2OCOC[C@H]21

bond	length (Å)
C1-N2	1.454
N2-C3	1.451
N2-C4	1.458
C4-C5	1.534
C5-C6	1.516
C6-N7	1.461
N7-C8	1.460
C8-C9	1.526
C9-C10	1.516
C10-C11	1.518
C11-O12	1.425
O12-C13	1.396
C13-O14	1.395
O14-C15	1.423
C15-C16	1.523
C16-C4	1.574
C10-C5	1.527
C16-C11	1.543

angle	value (degrees)
C1-N2-C3	110.4
C1-N2-C4	114.8
C3-N2-C4	112.7
N2-C4-C5	119.1
N2-C4-C16	114.7
C5-C4-C16	104.0
C4-C5-C6	118.6
C4-C5-C10	102.3
C6-C5-C10	110.1
C5-C6-N7	107.9
C6-N7-C8	112.7
N7-C8-C9	110.1
C8-C9-C10	108.0
C9-C10-C11	119.4

CN(C)[C@H]1C[C@](Br)(/N=C/N2CCCC2)C[C@H]1F

bond	length (Å)
C1-N2	1.453
N2-C3	1.453
N2-C4	1.450
C4-C5	1.529
C5-C6	1.529
C6-Br7	2.018
C6-N8	1.416
N8=C9	1.279
C9-N10	1.345
N10-C11	1.456
C11-C12	1.528
C12-C13	1.529
C13-C14	1.525
C6-C15	1.543
C15-C16	1.530
C16-F17	1.393
C16-C4	1.533
C14-N10	1.457

angle	value (degrees)
C1-N2-C3	109.7
C1-N2-C4	110.6
C3-N2-C4	111.1
N2-C4-C5	114.3
N2-C4-C16	114.1
C5-C4-C16	102.4
C4-C5-C6	101.9
C5-C6-Br7	108.2
C5-C6-N8	109.9
C5-C6-C15	104.5
Br7-C6-N8	114.7
Br7-C6-C15	108.9
N8-C6-C15	110.1
C6-N8-C9	123.7